Computed interaction energies of [Cl-] (chloride) and N#N (nitrogen), Cl···N (isolated molecules, molecules kept rigid in the shapes that they have in contact, zero with the same shapes far apart, from a machine-learned potential, ±0.4 kJ/mol):

{"distance_angstrom": 3.17, "energy_kj_per_mol": -6.3}
{"distance_angstrom": 3.37, "energy_kj_per_mol": -9.0}
{"distance_angstrom": 3.57, "energy_kj_per_mol": -9.6}
{"distance_angstrom": 3.77, "energy_kj_per_mol": -9.2}
{"distance_angstrom": 3.97, "energy_kj_per_mol": -8.3}
{"distance_angstrom": 4.27, "energy_kj_per_mol": -6.9}
{"distance_angstrom": 4.57, "energy_kj_per_mol": -5.6}
{"distance_angstrom": 5.07, "energy_kj_per_mol": -3.9}
{"distance_angstrom": 5.57, "energy_kj_per_mol": -2.7}
{"distance_angstrom": 6.57, "energy_kj_per_mol": -1.2}
{"distance_angstrom": 7.57, "energy_kj_per_mol": -0.7}
{"distance_angstrom": 9.57, "energy_kj_per_mol": -0.4}